## Torsional energies (calculated, gas phase, the rest relaxed at each angle, atoms numbered as in the SMILES, hydrogens last, from a machine-learned potential, ±0.4 kJ/mol)

### CC(=O)NC1=CC(=O)OC1=O

| C2-N4-C5-C6 angle (degrees) | relative energy (kJ/mol) |
| --- | --- |
| -150 | 42.4 |
| -120 | 42.8 |
| -90 | 44.1 |
| -60 | 22.7 |
| -30 | 5.3 |
| 0 | 0.0 |
| 30 | 5.3 |
| 60 | 22.7 |
| 90 | 44.1 |
| 120 | 42.8 |
| 150 | 42.4 |
| 180 | 57.4 |

### FC(F)(F)[C@@H]1C=CCC[C@@H]1c1ccccc1

| F1-C2-C5-C6 angle (degrees) | relative energy (kJ/mol) |
| --- | --- |
| -150 | 11.2 |
| -120 | 18.8 |
| -90 | 6.6 |
| -60 | 0.2 |
| -30 | 12.1 |
| 0 | 18.6 |
| 30 | 6.2 |
| 60 | 0.2 |
| 90 | 11.3 |
| 120 | 19.0 |
| 150 | 7.1 |
| 180 | 0.0 |